Enthalpies of isomers of C4H8O3S2 (computed, gas phase, 298.15 K, ±0.4 kcal/mol):

| isomer | ΔH relative to the lowest isomer listed (kcal/mol) |
| --- | --- |
| CS(=O)(=O)[C@H]1CCSO1 | 0.0 |
| CO[C@]1(S(C)(=O)=O)CS1 | 7.2 |